# Calculated bond dissociation enthalpies (isolated molecules, 298.15 K, ±0.5 kcal/mol)

## NCc1nnc(NO)c(N)n1

bond: radicals formed | bond dissociation enthalpy (kcal/mol)
C-N: NCc1n[c]c(NO)nn1 + amino radical ([NH2]) | 107.0
N-H: [NH]Cc1nnc(NO)c(N)n1 + hydrogen atom ([H]) | 100.7
C-C: [CH2]N + Nc1n[c]nnc1NO | 96.7
N-H: [NH]c1nc(CN)nnc1NO + hydrogen atom ([H]) | 92.3
C-N: NCc1nn[c]c(N)n1 + [NH]O | 82.8
C-H: N[CH]c1nnc(NO)c(N)n1 + hydrogen atom ([H]) | 77.5
C-N: amino radical ([NH2]) + [CH2]c1nnc(NO)c(N)n1 | 76.1
N-H: NCc1nnc([N]O)c(N)n1 + hydrogen atom ([H]) | 73.0
O-H: NCc1nnc(N[O])c(N)n1 + hydrogen atom ([H]) | 70.6
N-O: [NH]c1nnc(CN)nc1N + hydroxyl radical ([OH]) | 47.3

## CC(C)C=CC(F)(F)F

C-F: CC(C)C=C[C](F)F + fluorine atom ([F]) | 117.2
C-H: CC(C)C=[C]C(F)(F)F + hydrogen atom ([H]) | 113.5
C-C: [CH]=CC(C)C + F[C](F)F | 110.3
C-H: CC(C)[C]=CC(F)(F)F + hydrogen atom ([H]) | 109.6
C-H: [CH2]C(C)C=CC(F)(F)F + hydrogen atom ([H]) | 102.3
C-C: isopropyl radical (C[CH]C) + [CH]=CC(F)(F)F | 102.0
C-H: C[C](C)C=CC(F)(F)F + hydrogen atom ([H]) | 82.9
C-C: methyl radical ([CH3]) + C[CH]C=CC(F)(F)F | 74.4

## CCCOc1cccc(OC)c1

C-H: CCCOc1[c]ccc(OC)c1 + hydrogen atom ([H]) | 113.6
C-H: CCCOc1cc[c]c(OC)c1 + hydrogen atom ([H]) | 113.6
C-H: CCCOc1[c]c(OC)ccc1 + hydrogen atom ([H]) | 113.2
C-H: CCCOc1c[c]cc(OC)c1 + hydrogen atom ([H]) | 112.4
C-O: CCC[O] + COc1c[c]ccc1 | 102.1
C-O: CCCOc1c[c]ccc1 + methoxy radical (C[O]) | 101.8
C-H: [CH2]CCOc1cccc(OC)c1 + hydrogen atom ([H]) | 101.6
C-H: C[CH]COc1cccc(OC)c1 + hydrogen atom ([H]) | 100.1
C-H: [CH2]Oc1cccc(OCCC)c1 + hydrogen atom ([H]) | 97.6
C-H: CC[CH]Oc1cccc(OC)c1 + hydrogen atom ([H]) | 96.5
C-C: methyl radical ([CH3]) + [CH2]COc1cccc(OC)c1 | 90.7
C-C: ethyl radical ([CH2]C) + [CH2]Oc1cccc(OC)c1 | 87.9
C-O: [CH2]CC + COc1cccc([O])c1 | 66.4
C-O: CCCOc1cccc([O])c1 + methyl radical ([CH3]) | 63.8

## CCN=CCN

C-H: [CH2]CN=CCN + hydrogen atom ([H]) | 102.2
N-H: CCN=CC[NH] + hydrogen atom ([H]) | 100.1
C-H: CCN=[C]CN + hydrogen atom ([H]) | 96.7
C-H: C[CH]N=CCN + hydrogen atom ([H]) | 86.5
C-C: [CH]=NCC + [CH2]N | 83.1
C-C: methyl radical ([CH3]) + [CH2]N=CCN | 79.2
C-H: CCN=C[CH]N + hydrogen atom ([H]) | 76.0
C-N: ethyl radical ([CH2]C) + [N]=CCN | 75.4
C-N: [CH2]C=NCC + amino radical ([NH2]) | 75.1

## CN(C)C1CCN(CO)CC1

O-H: CN(C)C1CCN(C[O])CC1 + hydrogen atom ([H]) | 105.6
C-H: CN(C)C1[CH]CN(CO)CC1 + hydrogen atom ([H]) | 100.4
C-H: CN(C)C1CCN([CH]O)CC1 + hydrogen atom ([H]) | 95.1
C-H: CN(C)[C]1CCN(CO)CC1 + hydrogen atom ([H]) | 91.9
C-H: CN(C)C1C[CH]N(CO)CC1 + hydrogen atom ([H]) | 91.8
C-H: [CH2]N(C)C1CCN(CO)CC1 + hydrogen atom ([H]) | 91.4
C-O: [CH2]N1CCC(N(C)C)CC1 + hydroxyl radical ([OH]) | 90.5
C-N: CN(C)C1CC[N]CC1 + [CH2]O | 82.6
C-N: C[N]C + OCN1CC[CH]CC1 | 77.9
C-N: methyl radical ([CH3]) + C[N]C1CCN(CO)CC1 | 77.1

## C=CCCC(=O)Cl

C-H: [CH]=CCCC(=O)Cl + hydrogen atom ([H]) | 110.7
C-H: C=[C]CCC(=O)Cl + hydrogen atom ([H]) | 108.2
C-C: vinyl radical ([CH]=C) + [CH2]CC(=O)Cl | 100.6
C-H: C=CC[CH]C(=O)Cl + hydrogen atom ([H]) | 93.4
C-C: [CH2]CC=C + O=[C]Cl | 87.5
C-H: C=C[CH]CC(=O)Cl + hydrogen atom ([H]) | 85.9
C-Cl: C=CCC[C]=O + chlorine atom ([Cl]) | 84.5
C-C: allyl radical ([CH2]C=C) + [CH2]C(=O)Cl | 71.1

## CC(=O)COC(=O)C(N)Cl

N-H: CC(=O)COC(=O)C([NH])Cl + hydrogen atom ([H]) | 106.5
C-O: CC(=O)C[O] + NC(Cl)[C]=O | 100.5
C-H: [CH2]C(=O)COC(=O)C(N)Cl + hydrogen atom ([H]) | 96.0
C-H: CC(=O)[CH]OC(=O)C(N)Cl + hydrogen atom ([H]) | 90.9
C-C: CC(=O)CO[C]=O + N[CH]Cl | 88.4
C-C: methyl radical ([CH3]) + NC(Cl)C(=O)OC[C]=O | 86.2
C-O: [CH2]C(C)=O + NC(Cl)C([O])=O | 85.3
C-H: CC(=O)COC(=O)[C](N)Cl + hydrogen atom ([H]) | 84.5
C-N: CC(=O)COC(=O)[CH]Cl + amino radical ([NH2]) | 83.9
C-C: acetyl radical (C[C]=O) + [CH2]OC(=O)C(N)Cl | 82.2
C-Cl: CC(=O)COC(=O)[CH]N + chlorine atom ([Cl]) | 66.3

## CS(=O)CPOc1ccccc1

C-H: CS(=O)CPOc1cc[c]cc1 + hydrogen atom ([H]) | 113.6
C-H: CS(=O)CPOc1c[c]ccc1 + hydrogen atom ([H]) | 112.6
C-H: CS(=O)CPOc1[c]cccc1 + hydrogen atom ([H]) | 112.0
C-H: [CH2]S(=O)CPOc1ccccc1 + hydrogen atom ([H]) | 99.7
C-H: CS(=O)[CH]POc1ccccc1 + hydrogen atom ([H]) | 93.9
P-H: CS(=O)C[P]Oc1ccccc1 + hydrogen atom ([H]) | 76.4
C-O: CS(=O)CP[O] + phenyl radical ([c]1ccccc1) | 73.2
C-P: [CH2]S(C)=O + [PH]Oc1ccccc1 | 70.9
O-P: CS(=O)C[PH] + phenoxy radical ([O]c1ccccc1) | 63.8
C-S: methyl radical ([CH3]) + O=[S]CPOc1ccccc1 | 54.4
C-S: C[S]=O + [CH2]POc1ccccc1 | 50.3